**Computed reaction energies (gas phase, 298.15 K, ±0.03 eV)**

reaction: type, ΔH (eV)
CC(=O)C=C(O)[Si](C)(C)C + O = CC(O)(O)C=C(O)[Si](C)(C)C: hydration of the carbonyl group, 0.158
CC(=O)C=C(O)[Si](C)(C)C + CO = COC(C)(O)C=C(O)[Si](C)(C)C: addition of methanol to the carbonyl group, -0.017
CC(=O)C=C(O)[Si](C)(C)C + [H][H] = CC(O)C=C(O)[Si](C)(C)C: hydrogenation of the C=O bond, -0.205
CC(=O)C=C(O)[Si](C)(C)C + O = CC(=O)CC(O)(O)[Si](C)(C)C: addition of water to the C=C bond, -0.083
NC(O)C(=O)NCC1CC1 + O = NC(O)C(=O)O + NCC1CC1: hydrolysis of the C(=O)-N bond, 0.478
NC(O)C(=O)NCC1CC1 = NC(=O)C(=O)NCC1CC1 + [H][H]: loss of hydrogen from the alcohol, 0.073
NC(O)C(=O)NCC1CC1 + C = CC1CC1 + CNC(=O)C(N)O: exchange of groups with methane, 0.219
NC(O)C(=O)NCC1CC1 + [H][H] = CC(C)CNC(=O)C(N)O: opening of the three-membered ring with hydrogen, -1.653
COC(=O)COc1cnc(CO)[nH]1 + ClCl = COC(=O)COc1cnc(C(O)Cl)[nH]1 + Cl: chlorination of a saturated carbon, -1.468
COC(=O)COc1cnc(CO)[nH]1 + ClCl = COC(=O)COc1[nH]c(CO)nc1Cl + Cl: chlorination of the aromatic ring, -1.167
COC(=O)COc1cnc(CO)[nH]1 = COC(=O)COc1cnc(C=O)[nH]1 + [H][H]: loss of hydrogen from the alcohol, 0.616
COC(=O)COc1cnc(CO)[nH]1 + O = CO + O=C(O)COc1cnc(CO)[nH]1: hydrolysis of the C(=O)-O bond, 0.237
C#Cc1cnc(N)nc1 + C = C#C + Cc1cnc(N)nc1: exchange of groups with methane, 0.363
C#Cc1cnc(N)nc1 + ClCl = C#Cc1cnc(N)nc1Cl + Cl: chlorination of the aromatic ring, -1.311
C#Cc1cnc(N)nc1 + [H][H] = C=Cc1cnc(N)nc1: hydrogenation of the C#C bond to C=C, -1.762
C#Cc1cnc(N)nc1 + O[N+](=O)[O-] = C#Cc1cnc(N)nc1[N+](=O)[O-] + O: nitration of the aromatic ring with nitric acid, -1.045
C=CCCO[SiH2]CC#N + C=CC=C = N#CC[SiH2]OCCC1CC=CCC1: Diels-Alder reaction with 1,3-butadiene, -1.678
C=CCCO[SiH2]CC#N + ClCl = C=CCCO[SiH2]C(Cl)C#N + Cl: chlorination of a saturated carbon, -0.938
C=CCCO[SiH2]CC#N + Cl = N#CC[SiH2]OCCCCCl: addition of hydrogen chloride to the C=C bond, -0.644
C=CCCO[SiH2]CC#N + BrBr = N#CC[SiH2]OCCC(Br)CBr: addition of bromine to the C=C bond, -1.326
C=CC([SiH3])CC(C=C)C1CO1 + ClCl = C=CC(CC([SiH3])(Cl)C=C)C1CO1 + Cl: chlorination of a saturated carbon, -1.207
C=CC([SiH3])CC(C=C)C1CO1 + O = C=CC([SiH3])CC(C(C)O)C1CO1: addition of water to the C=C bond, -0.584
C=CC([SiH3])CC(C=C)C1CO1 + O = C=CC([SiH3])CC(C=C)C(O)CO: opening of the epoxide with water, -0.915
C=CC([SiH3])CC(C=C)C1CO1 + [H][H] = C=CC(CC([SiH3])CC)C1CO1: hydrogenation of the C=C bond, -1.213
C=CC(O)C(=O)OCN(C)C + C = C=CCO + CC(=O)OCN(C)C: exchange of groups with methane, 0.258
C=CC(O)C(=O)OCN(C)C + C=CC=C = CN(C)COC(=O)C(O)C1CC=CCC1: Diels-Alder reaction with 1,3-butadiene, -1.710
C=CC(O)C(=O)OCN(C)C + O = C=CC(O)C(=O)O + CN(C)CO: hydrolysis of the C(=O)-O bond, 0.221
C=CC(O)C(=O)OCN(C)C = C=CC(=O)C(=O)OCN(C)C + [H][H]: loss of hydrogen from the alcohol, 0.883
CC(=O)COc1cccc(CO)c1 + C = CC=O + CCOc1cccc(CO)c1: exchange of groups with methane, 0.284
CC(=O)COc1cccc(CO)c1 + O[N+](=O)[O-] = CC(=O)COc1ccc([N+](=O)[O-])c(CO)c1 + O: nitration of the aromatic ring with nitric acid, -1.291
CC(=O)COc1cccc(CO)c1 + NO = CC(COc1cccc(CO)c1)=NO + O: oxime formation, -0.491
CC(=O)COc1cccc(CO)c1 = CC(=O)COc1cccc(C=O)c1 + [H][H]: loss of hydrogen from the alcohol, 0.604
CN(C)c1cc2cccc(C(F)(F)F)c2[nH]1 + C = Cc1cccc2cc(N(C)C)[nH]c12 + FC(F)F: exchange of groups with methane, 0.292
CN(C)c1cc2cccc(C(F)(F)F)c2[nH]1 + O[N+](=O)[O-] = CN(C)c1[nH]c2c(C(F)(F)F)cccc2c1[N+](=O)[O-] + O: nitration of the aromatic ring with nitric acid, -1.248
CN(C)c1cc2cccc(C(F)(F)F)c2[nH]1 + O[N+](=O)[O-] = CN(C)c1cc2ccc([N+](=O)[O-])c(C(F)(F)F)c2[nH]1 + O: nitration of the aromatic ring with nitric acid, -1.024
CN(C)c1cc2cccc(C(F)(F)F)c2[nH]1 + ClCl = CN(C)c1cc2c(Cl)ccc(C(F)(F)F)c2[nH]1 + Cl: chlorination of the aromatic ring, -1.283
Cc1ccc(C(N)(C#N)CC(F)F)cc1 + O = Cc1ccc(C(N)(CC(F)F)C(N)=O)cc1: addition of water to the C≡N bond, -0.920
Cc1ccc(C(N)(C#N)CC(F)F)cc1 + ClCl = Cc1ccc(C(N)(C#N)CC(F)F)cc1Cl + Cl: chlorination of the aromatic ring, -1.296
Cc1ccc(C(N)(C#N)CC(F)F)cc1 + O[N+](=O)[O-] = Cc1ccc(C(N)(C#N)CC(F)F)cc1[N+](=O)[O-] + O: nitration of the aromatic ring with nitric acid, -1.197
Cc1ccc(C(N)(C#N)CC(F)F)cc1 + O[N+](=O)[O-] = Cc1ccc(C(N)(C#N)CC(F)F)c([N+](=O)[O-])c1 + O: nitration of the aromatic ring with nitric acid, -1.036
C#CCNC(=O)C(COC(C)=O)C(C)C + [H][H] = C=CCNC(=O)C(COC(C)=O)C(C)C: hydrogenation of the C#C bond to C=C, -1.818
C#CCNC(=O)C(COC(C)=O)C(C)C + ClCl = C#CCNC(=O)C(COC(=O)CCl)C(C)C + Cl: chlorination of a saturated carbon, -0.914
C#CCNC(=O)C(COC(C)=O)C(C)C + C = C#CCNC(=O)C(COC=O)C(C)C + CC: exchange of groups with methane, 0.471
C#CCNC(=O)C(COC(C)=O)C(C)C + O = C#CCNC(=O)C(CO)C(C)C + CC(=O)O: hydrolysis of the C(=O)-O bond, 0.207
CC(C)C1CCC([N+](=O)[O-])C1 + C = CC1CCC([N+](=O)[O-])C1 + CCC: exchange of groups with methane, 0.182
CC(C)C1CCC([N+](=O)[O-])C1 + ClCl = CC(C)C1(Cl)CCC([N+](=O)[O-])C1 + Cl: chlorination of a saturated carbon, -1.442
CC(C)C1CCC([N+](=O)[O-])C1 + ClCl = CC(C)(Cl)C1CCC([N+](=O)[O-])C1 + Cl: chlorination of a saturated carbon, -1.454
CC(C)C1CCC([N+](=O)[O-])C1 + 3 [H][H] = CC(C)C1CCC(N)C1 + 2 O: reduction of the nitro group with hydrogen, -4.407